# Computed bond lengths and angles (isolated molecules, atoms numbered as in the SMILES, hydrogens last)

## C=CCC(=S)OCCC

{"bond": "C1=C2", "length_angstrom": 1.331}
{"bond": "C2-C3", "length_angstrom": 1.502}
{"bond": "C3-C4", "length_angstrom": 1.507}
{"bond": "C4=S5", "length_angstrom": 1.630}
{"bond": "C4-O6", "length_angstrom": 1.330}
{"bond": "O6-C7", "length_angstrom": 1.438}
{"bond": "C7-C8", "length_angstrom": 1.509}
{"bond": "C8-C9", "length_angstrom": 1.522}

{"angle": "C1-C2-C3", "value_degrees": 123.4}
{"angle": "C2-C3-C4", "value_degrees": 111.0}
{"angle": "C3-C4-S5", "value_degrees": 124.5}
{"angle": "C3-C4-O6", "value_degrees": 109.8}
{"angle": "S5-C4-O6", "value_degrees": 125.8}
{"angle": "C4-O6-C7", "value_degrees": 118.4}
{"angle": "O6-C7-C8", "value_degrees": 107.3}
{"angle": "C7-C8-C9", "value_degrees": 113.0}

## C=CCC(=S)OCCC(=O)O

{"bond": "C1=C2", "length_angstrom": 1.331}
{"bond": "C2-C3", "length_angstrom": 1.503}
{"bond": "C3-C4", "length_angstrom": 1.505}
{"bond": "C4=S5", "length_angstrom": 1.628}
{"bond": "C4-O6", "length_angstrom": 1.333}
{"bond": "O6-C7", "length_angstrom": 1.432}
{"bond": "C7-C8", "length_angstrom": 1.507}
{"bond": "C8-C9", "length_angstrom": 1.505}
{"bond": "C9=O10", "length_angstrom": 1.201}
{"bond": "C9-O11", "length_angstrom": 1.348}

{"angle": "C1-C2-C3", "value_degrees": 123.2}
{"angle": "C2-C3-C4", "value_degrees": 110.4}
{"angle": "C3-C4-S5", "value_degrees": 125.0}
{"angle": "C3-C4-O6", "value_degrees": 109.5}
{"angle": "S5-C4-O6", "value_degrees": 125.5}
{"angle": "C4-O6-C7", "value_degrees": 118.2}
{"angle": "O6-C7-C8", "value_degrees": 106.3}
{"angle": "C7-C8-C9", "value_degrees": 112.2}
{"angle": "C8-C9-O10", "value_degrees": 125.7}
{"angle": "C8-C9-O11", "value_degrees": 111.3}
{"angle": "O10-C9-O11", "value_degrees": 123.0}